Computed bond strengths (gas phase, 298.15 K, ±0.018 eV):

**CC(=N)C(F)F**

{"bond": "C-F", "radicals_formed": "CC(=N)[CH]F + [F]", "bond_dissociation_enthalpy_ev": 4.729}
{"bond": "C-H", "radicals_formed": "CC(=N)[C](F)F + [H]", "bond_dissociation_enthalpy_ev": 4.113}
{"bond": "C-H", "radicals_formed": "[CH2]C(=N)C(F)F + [H]", "bond_dissociation_enthalpy_ev": 4.082}
{"bond": "C-C", "radicals_formed": "[CH3] + N=[C]C(F)F", "bond_dissociation_enthalpy_ev": 4.043}
{"bond": "N-H", "radicals_formed": "CC(=[N])C(F)F + [H]", "bond_dissociation_enthalpy_ev": 4.010}
{"bond": "C-C", "radicals_formed": "C[C]=N + F[CH]F", "bond_dissociation_enthalpy_ev": 3.917}

**CC(=N)C(N)=O**

{"bond": "N-H", "radicals_formed": "CC(=N)C([NH])=O + [H]", "bond_dissociation_enthalpy_ev": 5.028}
{"bond": "C-N", "radicals_formed": "CC(=N)[C]=O + [NH2]", "bond_dissociation_enthalpy_ev": 4.463}
{"bond": "C-C", "radicals_formed": "[CH3] + N=[C]C(N)=O", "bond_dissociation_enthalpy_ev": 4.114}
{"bond": "C-H", "radicals_formed": "[CH2]C(=N)C(N)=O + [H]", "bond_dissociation_enthalpy_ev": 4.002}
{"bond": "N-H", "radicals_formed": "CC(=[N])C(N)=O + [H]", "bond_dissociation_enthalpy_ev": 3.983}
{"bond": "C-C", "radicals_formed": "C[C]=N + N[C]=O", "bond_dissociation_enthalpy_ev": 3.769}

**CC(=N)C1CC1**

{"bond": "C-H", "radicals_formed": "CC(=N)C1[CH]C1 + [H]", "bond_dissociation_enthalpy_ev": 4.725}
{"bond": "C-H", "radicals_formed": "CC(=N)[C]1CC1 + [H]", "bond_dissociation_enthalpy_ev": 4.391}
{"bond": "C-C", "radicals_formed": "C[C]=N + [CH]1CC1", "bond_dissociation_enthalpy_ev": 4.278}
{"bond": "C-H", "radicals_formed": "[CH2]C(=N)C1CC1 + [H]", "bond_dissociation_enthalpy_ev": 4.021}
{"bond": "N-H", "radicals_formed": "CC(=[N])C1CC1 + [H]", "bond_dissociation_enthalpy_ev": 3.996}
{"bond": "C-C", "radicals_formed": "[CH3] + N=[C]C1CC1", "bond_dissociation_enthalpy_ev": 3.858}

**CC(=N)C1CCC1**

{"bond": "C-H", "radicals_formed": "CC(=N)C1[CH]CC1 + [H]", "bond_dissociation_enthalpy_ev": 4.364}
{"bond": "C-H", "radicals_formed": "CC(=N)C1C[CH]C1 + [H]", "bond_dissociation_enthalpy_ev": 4.344}
{"bond": "C-H", "radicals_formed": "[CH2]C(=N)C1CCC1 + [H]", "bond_dissociation_enthalpy_ev": 4.040}
{"bond": "N-H", "radicals_formed": "CC(=[N])C1CCC1 + [H]", "bond_dissociation_enthalpy_ev": 3.948}
{"bond": "C-C", "radicals_formed": "C[C]=N + [CH]1CCC1", "bond_dissociation_enthalpy_ev": 3.866}
{"bond": "C-C", "radicals_formed": "[CH3] + N=[C]C1CCC1", "bond_dissociation_enthalpy_ev": 3.849}
{"bond": "C-H", "radicals_formed": "CC(=N)[C]1CCC1 + [H]", "bond_dissociation_enthalpy_ev": 3.841}

**CC(=N)C=O**

{"bond": "C-H", "radicals_formed": "[CH2]C(=N)C=O + [H]", "bond_dissociation_enthalpy_ev": 4.022}
{"bond": "N-H", "radicals_formed": "CC(=[N])C=O + [H]", "bond_dissociation_enthalpy_ev": 3.971}
{"bond": "C-H", "radicals_formed": "CC(=N)[C]=O + [H]", "bond_dissociation_enthalpy_ev": 3.966}
{"bond": "C-C", "radicals_formed": "[CH3] + N=[C]C=O", "bond_dissociation_enthalpy_ev": 3.914}
{"bond": "C-C", "radicals_formed": "C[C]=N + [CH]=O", "bond_dissociation_enthalpy_ev": 3.514}

**CC(=N)CC#N**

{"bond": "C-C", "radicals_formed": "[CH2]C(C)=N + [C]#N", "bond_dissociation_enthalpy_ev": 4.813}
{"bond": "C-H", "radicals_formed": "[CH2]C(=N)CC#N + [H]", "bond_dissociation_enthalpy_ev": 4.029}
{"bond": "N-H", "radicals_formed": "CC(=[N])CC#N + [H]", "bond_dissociation_enthalpy_ev": 3.988}
{"bond": "C-C", "radicals_formed": "[CH3] + N#CC[C]=N", "bond_dissociation_enthalpy_ev": 3.982}
{"bond": "C-H", "radicals_formed": "CC(=N)[CH]C#N + [H]", "bond_dissociation_enthalpy_ev": 3.740}
{"bond": "C-C", "radicals_formed": "C[C]=N + [CH2]C#N", "bond_dissociation_enthalpy_ev": 3.481}

**CC(=N)CC(=O)O**

{"bond": "O-H", "radicals_formed": "CC(=N)CC([O])=O + [H]", "bond_dissociation_enthalpy_ev": 4.855}
{"bond": "C-O", "radicals_formed": "CC(=N)C[C]=O + [OH]", "bond_dissociation_enthalpy_ev": 4.803}
{"bond": "C-H", "radicals_formed": "[CH2]C(=N)CC(=O)O + [H]", "bond_dissociation_enthalpy_ev": 4.077}
{"bond": "N-H", "radicals_formed": "CC(=[N])CC(=O)O + [H]", "bond_dissociation_enthalpy_ev": 4.034}
{"bond": "C-C", "radicals_formed": "[CH3] + N=[C]CC(=O)O", "bond_dissociation_enthalpy_ev": 3.993}
{"bond": "C-H", "radicals_formed": "CC(=N)[CH]C(=O)O + [H]", "bond_dissociation_enthalpy_ev": 3.839}
{"bond": "C-C", "radicals_formed": "C[C]=N + [CH2]C(=O)O", "bond_dissociation_enthalpy_ev": 3.693}
{"bond": "C-C", "radicals_formed": "[CH2]C(C)=N + O=[C]O", "bond_dissociation_enthalpy_ev": 3.689}

**CC(=N)CC(C)=O**

{"bond": "C-H", "radicals_formed": "[CH2]C(=O)CC(C)=N + [H]", "bond_dissociation_enthalpy_ev": 4.173}
{"bond": "C-H", "radicals_formed": "[CH2]C(=N)CC(C)=O + [H]", "bond_dissociation_enthalpy_ev": 4.043}
{"bond": "N-H", "radicals_formed": "CC(=[N])CC(C)=O + [H]", "bond_dissociation_enthalpy_ev": 3.948}
{"bond": "C-C", "radicals_formed": "[CH3] + CC(=O)C[C]=N", "bond_dissociation_enthalpy_ev": 3.895}
{"bond": "C-H", "radicals_formed": "CC(=N)[CH]C(C)=O + [H]", "bond_dissociation_enthalpy_ev": 3.840}
{"bond": "C-C", "radicals_formed": "CC(=N)C[C]=O + [CH3]", "bond_dissociation_enthalpy_ev": 3.689}
{"bond": "C-C", "radicals_formed": "C[C]=N + [CH2]C(C)=O", "bond_dissociation_enthalpy_ev": 3.572}
{"bond": "C-C", "radicals_formed": "[CH2]C(C)=N + C[C]=O", "bond_dissociation_enthalpy_ev": 3.250}